**Bond lengths and angles (calculated, gas phase, atoms numbered as in the SMILES, hydrogens last)**

COc1ccc(C[C@@H](O)c2ccc(N)cc2)cc1

| bond | length (Å) |
| --- | --- |
| C1-O2 | 1.413 |
| O2-C3 | 1.362 |
| C3:C4 | 1.391 |
| C4:C5 | 1.395 |
| C5:C6 | 1.389 |
| C6-C7 | 1.502 |
| C7-C8 | 1.529 |
| C8-O9 | 1.424 |
| C8-C10 | 1.507 |
| C10:C11 | 1.392 |
| C11:C12 | 1.389 |
| C12:C13 | 1.395 |
| C13-N14 | 1.398 |
| C13:C15 | 1.397 |
| C15:C16 | 1.387 |
| C6:C17 | 1.398 |
| C17:C18 | 1.384 |
| C18:C3 | 1.396 |
| C16:C10 | 1.395 |

| angle | value (degrees) |
| --- | --- |
| C1-O2-C3 | 116.8 |
| O2-C3-C4 | 124.5 |
| O2-C3-C18 | 115.8 |
| C4-C3-C18 | 119.7 |
| C3-C4-C5 | 119.4 |
| C4-C5-C6 | 121.7 |
| C5-C6-C7 | 121.4 |
| C5-C6-C17 | 117.9 |
| C7-C6-C17 | 120.7 |
| C6-C7-C8 | 112.2 |
| C7-C8-O9 | 105.7 |
| C7-C8-C10 | 112.1 |
| O9-C8-C10 | 112.2 |
| C8-C10-C11 | 121.0 |

CP(C)[C@@H](O)CB(O)O

| bond | length (Å) |
| --- | --- |
| C1-P2 | 1.836 |
| P2-C3 | 1.834 |
| P2-C4 | 1.855 |
| C4-O5 | 1.442 |
| C4-C6 | 1.525 |
| C6-B7 | 1.585 |
| B7-O8 | 1.359 |
| B7-O9 | 1.363 |

| angle | value (degrees) |
| --- | --- |
| C1-P2-C3 | 99.6 |
| C1-P2-C4 | 100.0 |
| C3-P2-C4 | 98.8 |
| P2-C4-O5 | 107.8 |
| P2-C4-C6 | 113.3 |
| O5-C4-C6 | 111.4 |
| C4-C6-B7 | 114.4 |
| C6-B7-O8 | 123.0 |
| C6-B7-O9 | 118.0 |
| O8-B7-O9 | 119.0 |

CP(C)[C@@H](O)CC#N

| bond | length (Å) |
| --- | --- |
| C1-P2 | 1.834 |
| P2-C3 | 1.836 |
| P2-C4 | 1.871 |
| C4-O5 | 1.415 |
| C4-C6 | 1.535 |
| C6-C7 | 1.462 |
| C7#N8 | 1.156 |

| angle | value (degrees) |
| --- | --- |
| C1-P2-C3 | 98.8 |
| C1-P2-C4 | 97.3 |
| C3-P2-C4 | 101.6 |
| P2-C4-O5 | 116.0 |
| P2-C4-C6 | 113.0 |
| O5-C4-C6 | 110.9 |
| C4-C6-C7 | 111.4 |
| C6-C7-N8 | 176.5 |

CP(C)[C@@H](O)CCCl

| bond | length (Å) |
| --- | --- |
| C1-P2 | 1.837 |
| P2-C3 | 1.834 |
| P2-C4 | 1.854 |
| C4-O5 | 1.427 |
| C4-C6 | 1.526 |
| C6-C7 | 1.514 |
| C7-Cl8 | 1.795 |

| angle | value (degrees) |
| --- | --- |
| C1-P2-C3 | 99.1 |
| C1-P2-C4 | 99.7 |
| C3-P2-C4 | 98.8 |
| P2-C4-O5 | 111.1 |
| P2-C4-C6 | 110.5 |
| O5-C4-C6 | 111.4 |
| C4-C6-C7 | 113.5 |
| C6-C7-Cl8 | 111.8 |

CP(C)[C@@H](O)Cc1ccncc1

| bond | length (Å) |
| --- | --- |
| C1-P2 | 1.834 |
| P2-C3 | 1.836 |
| P2-C4 | 1.855 |
| C4-O5 | 1.421 |
| C4-C6 | 1.533 |
| C6-C7 | 1.501 |
| C7:C8 | 1.392 |
| C8:C9 | 1.392 |
| C9:N10 | 1.334 |
| N10:C11 | 1.337 |
| C11:C12 | 1.388 |
| C12:C7 | 1.394 |

| angle | value (degrees) |
| --- | --- |
| C1-P2-C3 | 99.4 |
| C1-P2-C4 | 98.8 |
| C3-P2-C4 | 100.1 |
| P2-C4-O5 | 110.7 |
| P2-C4-C6 | 110.8 |
| O5-C4-C6 | 111.5 |
| C4-C6-C7 | 111.0 |
| C6-C7-C8 | 121.8 |
| C6-C7-C12 | 121.2 |
| C8-C7-C12 | 117.0 |
| C7-C8-C9 | 119.3 |
| C8-C9-N10 | 123.9 |
| C9-N10-C11 | 116.6 |
| N10-C11-C12 | 123.9 |